## Tautomers, calculated (isolated molecules, 298.15 K, ±0.4 to 0.9 kcal/mol)

tautomer A: tautomer B, ΔH (A to B) (kcal/mol), ΔG (A to B) (kcal/mol), B at equilibrium (%)
CC(C)n1c(N)nnc1S(=O)(=O)Nc1nnc(C(N)O)o1: CC(C)n1c(N)nnc1S(=O)(=O)N=c1[nH]nc(C(N)O)o1, -6.4, -5.9, >99
CC(C)n1c(N)nnc1S(=O)(=O)Nc1nnc(C(N)O)o1: CC(C)n1c(S(=O)(=O)N=c2[nH]nc(C(N)O)o2)n[nH]c1=N, 3.5, 3.6, <1
CC(C)n1c(N)nnc1S(=O)(=O)Nc1nnc(C(N)O)o1: CC(C)n1c(S(=O)(=O)Nc2nnc(C(N)O)o2)n[nH]c1=N, 8.3, 8.0, <1
CC(C)n1ccc(S)c1: CC(C)N1C=CC(=S)C1, 10.8, 11.1, <1
CC(C)n1nnc(NCOCn2nnc(N)n2)n1: CC(C)n1nnc(NCOCn2nnc(=N)[nH]2)n1, 32.1, 32.4, <1
CC(C)n1nnc(NCOCn2nnc(N)n2)n1: CC(C)n1nnc(=NCOCn2nnc(N)n2)[nH]1, 30.5, 30.3, <1
CC(C)n1nnc(NCOCn2nnc(N)n2)n1: CC(C)n1nnc(=NCOCn2nnc(=N)[nH]2)[nH]1, 61.3, 61.4, <1
CC(C)n1nnnc1S: CC(C)n1nn[nH]c1=S, -5.3, -4.7, >99
CC(C)n1nnnc1S: CC(C)n1[nH]nnc1=S, 19.6, 20.0, <1
CC(C1CCCCC1)C1(NC(=O)c2ccccc2)CN1: CC(C1CCCCC1)C1(N=C(O)c2ccccc2)CN1, 4.8, 5.3, <1
CC(C1CCOc2nn[nH]c2CC1)C1CCc2cccnc21: CC(C1CCOc2n[nH]nc2CC1)C1CCc2cccnc21, -3.0, -3.0, >99
CC(C1CCOc2nn[nH]c2CC1)C1CCc2cccnc21: CC(C1CCOc2[nH]nnc2CC1)C1CCc2cccnc21, 2.2, 1.7, 6
CC(C=NO)OC1CC1: CC(CN=O)OC1CC1, 15.1, 14.9, <1
CC(C=NO)c1cnnc(CCO)n1: CC(=C=NO)C1=CNNC(CCO)=N1, 41.2, 39.7, <1
CC(C=NO)c1cnnc(CCO)n1: CC(=CN=O)C1=CNN=C(CCO)N1, 25.4, 25.4, <1
CC(C=NO)c1cnnc(CCO)n1: CC(C=NO)=C1C=NNC(CCO)=N1, 0.9, -0.2, 57
CC(C=NO)c1cnnc(CCO)n1: CC(=CN=O)C1=CNNC(CCO)=N1, 33.9, 33.4, <1